**Electron affinities of radicals (computed, gas phase, 298.15 K, from a machine-learned potential, ±2 kJ/mol)**

{"radical": "N#CN1CCOC(C[O])C1", "anion": "N#CN1CCOC(C[O-])C1", "electron_affinity_kj_per_mol": 236.6}
{"radical": "C=COc1cc(C([O])=O)cnc1Br", "anion": "C=COc1cc(C(=O)[O-])cnc1Br", "electron_affinity_kj_per_mol": 400.7}
{"radical": "[NH]CNC(=O)C(N)S", "anion": "[NH-]CNC(=O)C(N)S", "electron_affinity_kj_per_mol": 147.6}
{"radical": "NC[N]C(=O)C(N)S", "anion": "NC[N-]C(=O)C(N)S", "electron_affinity_kj_per_mol": 318.0}
{"radical": "NCNC(=O)[C](N)S", "anion": "NCNC(=O)[C-](N)S", "electron_affinity_kj_per_mol": 131.5}
{"radical": "NCNC(=O)C(N)[S]", "anion": "NCNC(=O)C(N)[S-]", "electron_affinity_kj_per_mol": 273.3}
{"radical": "[NH]C(=O)C1CC(CO)OC1=O", "anion": "[NH-]C(=O)C1CC(CO)OC1=O", "electron_affinity_kj_per_mol": 337.5}
{"radical": "NC(=O)[C]1CC(CO)OC1=O", "anion": "NC(=O)[C-]1CC(CO)OC1=O", "electron_affinity_kj_per_mol": 275.7}
{"radical": "NC(=O)C1CC(C[O])OC1=O", "anion": "NC(=O)C1CC(C[O-])OC1=O", "electron_affinity_kj_per_mol": 267.7}
{"radical": "CN(C)C1=N[N]C=N1", "anion": "CN(C)c1nc[n-]n1", "electron_affinity_kj_per_mol": 234.0}
{"radical": "[C]#Cc1cccnc1C=O", "anion": "[C-]#Cc1cccnc1C=O", "electron_affinity_kj_per_mol": 359.7}
{"radical": "C=C(C)C([NH])(O)Cc1ccccc1", "anion": "C=C(C)C([NH-])(O)Cc1ccccc1", "electron_affinity_kj_per_mol": 168.1}
{"radical": "C=C(C)C(N)([O])Cc1ccccc1", "anion": "C=C(C)C(N)([O-])Cc1ccccc1", "electron_affinity_kj_per_mol": 241.2}
{"radical": "CN(C)c1ccc(C[O])cc1", "anion": "CN(C)c1ccc(C[O-])cc1", "electron_affinity_kj_per_mol": 199.2}